# Computed bond dissociation enthalpies (isolated molecules, 298.15 K, machine-learned potential, ±0.5 kcal/mol)

## CSC(O)C(O)C=O

bond: radicals formed; bond dissociation enthalpy (kcal/mol)
C-S: methyl radical, [CH3] + O=CC(O)C(O)[S]; 75.2
C-S: C[S] + O=CC(O)[CH]O; 69.1
C-O: CS[CH]C(O)C=O + hydroxyl radical, [OH]; 90.0
C-C: CS[CH]O + O=C[CH]O; 65.0
C-O: CSC(O)[CH]C=O + hydroxyl radical, [OH]; 87.4
C-C: CSC(O)[CH]O + formyl radical, [CH]=O; 79.3
C-H: [CH2]SC(O)C(O)C=O + hydrogen atom, [H]; 94.9
C-H: CS[C](O)C(O)C=O + hydrogen atom, [H]; 90.6
O-H: CSC([O])C(O)C=O + hydrogen atom, [H]; 103.5
C-H: CSC(O)[C](O)C=O + hydrogen atom, [H]; 80.8
O-H: CSC(O)C([O])C=O + hydrogen atom, [H]; 108.4
C-H: CSC(O)C(O)[C]=O + hydrogen atom, [H]; 92.0

## C[Si](C)(C)C(O)C(O)C=O

C-Si: methyl radical, [CH3] + C[Si](C)C(O)C(O)C=O; 93.0
C-Si: C[Si](C)C + O=CC(O)[CH]O; 82.5
C-O: C[Si](C)(C)[CH]C(O)C=O + hydroxyl radical, [OH]; 89.3
C-C: C[Si](C)(C)[CH]O + O=C[CH]O; 64.1
C-O: C[Si](C)(C)C(O)[CH]C=O + hydroxyl radical, [OH]; 83.8
C-C: C[Si](C)(C)C(O)[CH]O + formyl radical, [CH]=O; 79.4
C-H: [CH2][Si](C)(C)C(O)C(O)C=O + hydrogen atom, [H]; 101.0
C-H: C[Si](C)(C)[C](O)C(O)C=O + hydrogen atom, [H]; 88.1
O-H: C[Si](C)(C)C([O])C(O)C=O + hydrogen atom, [H]; 95.1
C-H: C[Si](C)(C)C(O)[C](O)C=O + hydrogen atom, [H]; 78.4
O-H: C[Si](C)(C)C(O)C([O])C=O + hydrogen atom, [H]; 108.2
C-H: C[Si](C)(C)C(O)C(O)[C]=O + hydrogen atom, [H]; 91.9

## N#Cc1ccc(C(O)C(O)C=O)cc1

C-C: [C]#N + O=CC(O)C(O)c1cc[c]cc1; 133.6
C-C: N#Cc1cc[c]cc1 + O=CC(O)[CH]O; 99.1
C-O: N#Cc1ccc([CH]C(O)C=O)cc1 + hydroxyl radical, [OH]; 86.6
C-C: N#Cc1ccc([CH]O)cc1 + O=C[CH]O; 55.4
C-O: N#Cc1ccc(C(O)[CH]C=O)cc1 + hydroxyl radical, [OH]; 89.7
C-C: N#Cc1ccc(C(O)[CH]O)cc1 + formyl radical, [CH]=O; 81.8
C-H: N#Cc1[c]cc(C(O)C(O)C=O)cc1 + hydrogen atom, [H]; 114.5
C-H: N#Cc1c[c]c(C(O)C(O)C=O)cc1 + hydrogen atom, [H]; 112.9
C-H: N#Cc1ccc([C](O)C(O)C=O)cc1 + hydrogen atom, [H]; 81.4
O-H: N#Cc1ccc(C([O])C(O)C=O)cc1 + hydrogen atom, [H]; 108.0
C-H: N#Cc1ccc(C(O)[C](O)C=O)cc1 + hydrogen atom, [H]; 81.4
O-H: N#Cc1ccc(C(O)C([O])C=O)cc1 + hydrogen atom, [H]; 110.3
C-H: N#Cc1ccc(C(O)C(O)[C]=O)cc1 + hydrogen atom, [H]; 92.3

## NC(=O)C(O)C(O)C=O

C-N: amino radical, [NH2] + O=[C]C(O)C(O)C=O; 105.1
C-C: N[C]=O + O=CC(O)[CH]O; 86.8
C-O: NC(=O)[CH]C(O)C=O + hydroxyl radical, [OH]; 94.7
C-C: NC(=O)[CH]O + O=C[CH]O; 60.5
C-O: NC(=O)C(O)[CH]C=O + hydroxyl radical, [OH]; 88.3
C-C: NC(=O)C(O)[CH]O + formyl radical, [CH]=O; 82.4
N-H: [NH]C(=O)C(O)C(O)C=O + hydrogen atom, [H]; 115.8
C-H: NC(=O)[C](O)C(O)C=O + hydrogen atom, [H]; 86.8
O-H: NC(=O)C([O])C(O)C=O + hydrogen atom, [H]; 109.5
C-H: NC(=O)C(O)[C](O)C=O + hydrogen atom, [H]; 78.4
O-H: NC(=O)C(O)C([O])C=O + hydrogen atom, [H]; 111.1
C-H: NC(=O)C(O)C(O)[C]=O + hydrogen atom, [H]; 93.2

## NCC(O)C(O)C=O

C-N: amino radical, [NH2] + [CH2]C(O)C(O)C=O; 88.3
C-C: [CH2]N + O=CC(O)[CH]O; 81.3
C-O: NC[CH]C(O)C=O + hydroxyl radical, [OH]; 99.0
C-C: NC[CH]O + O=C[CH]O; 67.8
C-O: NCC(O)[CH]C=O + hydroxyl radical, [OH]; 89.6
C-C: NCC(O)[CH]O + formyl radical, [CH]=O; 80.6
N-H: [NH]CC(O)C(O)C=O + hydrogen atom, [H]; 100.7
C-H: N[CH]C(O)C(O)C=O + hydrogen atom, [H]; 94.2
C-H: NC[C](O)C(O)C=O + hydrogen atom, [H]; 94.3
O-H: NCC([O])C(O)C=O + hydrogen atom, [H]; 107.9
C-H: NCC(O)[C](O)C=O + hydrogen atom, [H]; 79.4
O-H: NCC(O)C([O])C=O + hydrogen atom, [H]; 108.1
C-H: NCC(O)C(O)[C]=O + hydrogen atom, [H]; 93.5

## O=CC(O)C(O)B(O)O

C-C: formyl radical, [CH]=O + O[CH]C(O)B(O)O; 81.8
C-O: O=C[CH]C(O)B(O)O + hydroxyl radical, [OH]; 86.1
C-C: O=C[CH]O + O[CH]B(O)O; 60.2
C-O: O=CC(O)[CH]B(O)O + hydroxyl radical, [OH]; 88.8
C-B: O=CC(O)[CH]O + O[B]O; 99.4
B-O: O=CC(O)C(O)[B]O + hydroxyl radical, [OH]; 151.5
C-H: O=[C]C(O)C(O)B(O)O + hydrogen atom, [H]; 91.6
C-H: O=C[C](O)C(O)B(O)O + hydrogen atom, [H]; 80.3
O-H: [O]C(C=O)C(O)B(O)O + hydrogen atom, [H]; 110.6
C-H: O=CC(O)[C](O)B(O)O + hydrogen atom, [H]; 83.8
O-H: [O]C(B(O)O)C(O)C=O + hydrogen atom, [H]; 102.4
O-H: [O]B(O)C(O)C(O)C=O + hydrogen atom, [H]; 115.6

## O=CC(O)C(O)C(F)(F)F

C-C: formyl radical, [CH]=O + O[CH]C(O)C(F)(F)F; 79.7
C-O: O=C[CH]C(O)C(F)(F)F + hydroxyl radical, [OH]; 88.5
C-C: O=C[CH]O + O[CH]C(F)(F)F; 67.3
C-O: O=CC(O)[CH]C(F)(F)F + hydroxyl radical, [OH]; 96.8
C-C: O=CC(O)[CH]O + F[C](F)F; 92.3
C-F: O=CC(O)C(O)[C](F)F + fluorine atom, [F]; 126.8
C-H: O=[C]C(O)C(O)C(F)(F)F + hydrogen atom, [H]; 92.5
C-H: O=C[C](O)C(O)C(F)(F)F + hydrogen atom, [H]; 81.1
O-H: [O]C(C=O)C(O)C(F)(F)F + hydrogen atom, [H]; 109.5
C-H: O=CC(O)[C](O)C(F)(F)F + hydrogen atom, [H]; 94.7
O-H: [O]C(C(O)C=O)C(F)(F)F + hydrogen atom, [H]; 110.1

## O=CC(O)C(O)C1CCC1

C-C: formyl radical, [CH]=O + O[CH]C(O)C1CCC1; 81.0
C-O: O=C[CH]C(O)C1CCC1 + hydroxyl radical, [OH]; 89.2
C-C: O=C[CH]O + O[CH]C1CCC1; 68.6
C-O: O=CC(O)[CH]C1CCC1 + hydroxyl radical, [OH]; 96.7
C-C: O=CC(O)[CH]O + [CH]1CCC1; 87.6
C-H: O=[C]C(O)C(O)C1CCC1 + hydrogen atom, [H]; 92.1
C-H: O=C[C](O)C(O)C1CCC1 + hydrogen atom, [H]; 80.4
O-H: [O]C(C=O)C(O)C1CCC1 + hydrogen atom, [H]; 108.5
C-H: O=CC(O)[C](O)C1CCC1 + hydrogen atom, [H]; 92.5
O-H: [O]C(C(O)C=O)C1CCC1 + hydrogen atom, [H]; 107.8
C-H: O=CC(O)C(O)[C]1CCC1 + hydrogen atom, [H]; 99.5
C-H: O=CC(O)C(O)C1[CH]CC1 + hydrogen atom, [H]; 100.2
C-H: O=CC(O)C(O)C1C[CH]C1 + hydrogen atom, [H]; 100.0